Enthalpies of isomers, calculated (isolated molecules, 298.15 K)

C19H31NO2S (±0.3 kcal/mol)

| isomer | enthalpy above the lowest of these (kcal/mol) |
| --- | --- |
| CO[C@@]1(COc2ccc(C(C)(C)C)cc2)SCNCCC[C@H]1C | 3.4 |
| CO[C@@]1(COc2ccc(C(C)(C)C)cc2)SCNCCC[C@@H]1C | 0.0 |

C13H17NO (±0.2 kcal/mol)

| isomer | enthalpy above the lowest of these (kcal/mol) |
| --- | --- |
| C=C(CO/C=C/c1ccccc1)N(C)C | 0.6 |
| C=C(CO/C=C\c1ccccc1)N(C)C | 0.0 |

C9H15NOS (±0.2 kcal/mol)

| isomer | enthalpy above the lowest of these (kcal/mol) |
| --- | --- |
| C1CN[C@@]23SCC[C@H]2C[C@@H]3OC1 | 43.6 |
| C1CN[C@@]23SCC[C@H]2C[C@H]3OC1 | 20.1 |
| C1CN[C@@]23SCC[C@@H]2C[C@@H]3OC1 | 1.7 |
| C1CN[C@@]23SCC[C@@H]2C[C@H]3OC1 | 0.0 |

C7H14O2S (±0.5 kcal/mol)

| isomer | enthalpy above the lowest of these (kcal/mol) |
| --- | --- |
| CO[C@@](O)(CC1CC1)SC | 20.1 |
| CC(C)C/C=C/S(C)(=O)=O | 8.3 |
| C[C@@H](CO)[C@@H]1OCCCS1 | 0.0 |